Enthalpies of isomers, calculated (gas phase, 298.15 K, from a machine-learned potential, ±0.17 kcal/mol)

C8H13N

isomer: ΔH relative to the lowest isomer listed (kcal/mol)
C=CC/C=C/C=C/CN: 0.0
C=CC/C=C/C=C\CN: 1.6
C=CC/C=C\C=C\CN: 1.3
C=CC/C=C\C=C/CN: 3.0

C3H4N2O

N#CC/C=N\O: 0.0
N#CC/C=N/O: 0.7